## Computed conformers of C=C[C@@H]1CC[C@@H](Cl)[C@H]2CCC[C@@]12[Si](C)(C)C (gas phase, atoms numbered as in the SMILES, hydrogens last, machine-learned potential, ±0.1 kcal/mol)

conformer  shape                                                                                                                                          ΔE (kcal/mol)
1          C1-C2-C3-C4 -125°; C11-C12-Si13-C14 164°; C2 on C3 equatorial; Cl7 on C6 equatorial; C9 on C8 axial; C11 on C12 equatorial; Si13 on C12 axial  0.00
2          C1-C2-C3-C4 1°; C11-C12-Si13-C14 -74°; C2 on C3 equatorial; Cl7 on C6 equatorial; C9 on C8 axial; C11 on C12 equatorial; Si13 on C12 axial     0.48
3          C1-C2-C3-C4 -111°; C11-C12-Si13-C14 -167°                                                                                                      4.31
4          C1-C2-C3-C4 -99°; C11-C12-Si13-C14 -35°; C2 on C3 axial; Cl7 on C6 axial; C9 on C8 equatorial; C11 on C12 axial; Si13 on C12 equatorial        5.63
5          C1-C2-C3-C4 -3°; C11-C12-Si13-C14 52°                                                                                                          6.67